**Bond lengths and angles (calculated, gas phase, atoms numbered as in the SMILES, hydrogens last)**

CC(C)(C)N1C[C@@H](O)CC1=O

| bond | length (Å) |
| --- | --- |
| C1-C2 | 1.524 |
| C2-C3 | 1.528 |
| C2-C4 | 1.527 |
| C2-N5 | 1.479 |
| N5-C6 | 1.461 |
| C6-C7 | 1.528 |
| C7-O8 | 1.417 |
| C7-C9 | 1.520 |
| C9-C10 | 1.519 |
| C10=O11 | 1.216 |
| C10-N5 | 1.372 |
| C1-H12 | 1.090 |
| C1-H13 | 1.089 |
| C1-H14 | 1.089 |
| C3-H15 | 1.091 |
| C3-H16 | 1.090 |
| C3-H17 | 1.088 |
| C4-H18 | 1.090 |
| C4-H19 | 1.085 |
| C4-H20 | 1.090 |
| C6-H21 | 1.086 |
| C6-H22 | 1.096 |
| C7-H23 | 1.086 |
| O8-H24 | 0.961 |
| C9-H25 | 1.086 |
| C9-H26 | 1.092 |

| angle | value (degrees) |
| --- | --- |
| C1-C2-C3 | 109.6 |
| C1-C2-C4 | 108.5 |
| C1-C2-N5 | 109.2 |
| C3-C2-C4 | 110.8 |
| C3-C2-N5 | 109.3 |
| C4-C2-N5 | 109.4 |
| C2-N5-C6 | 122.9 |
| C2-N5-C10 | 122.2 |
| C6-N5-C10 | 111.0 |
| N5-C6-C7 | 102.7 |
| C6-C7-O8 | 111.3 |
| C6-C7-C9 | 102.4 |
| O8-C7-C9 | 112.2 |
| C7-C9-C10 | 104.1 |

CC(C)(C)N1CCCC1=O

| bond | length (Å) |
| --- | --- |
| C1-C2 | 1.525 |
| C2-C3 | 1.528 |
| C2-C4 | 1.527 |
| C2-N5 | 1.478 |
| N5-C6 | 1.460 |
| C6-C7 | 1.528 |
| C7-C8 | 1.522 |
| C8-C9 | 1.518 |
| C9=O10 | 1.217 |
| C9-N5 | 1.370 |
| C1-H11 | 1.089 |
| C1-H12 | 1.090 |
| C1-H13 | 1.089 |
| C3-H14 | 1.091 |
| C3-H15 | 1.090 |
| C3-H16 | 1.088 |
| C4-H17 | 1.090 |
| C4-H18 | 1.090 |
| C4-H19 | 1.085 |
| C6-H20 | 1.086 |
| C6-H21 | 1.096 |
| C7-H22 | 1.087 |
| C7-H23 | 1.089 |
| C8-H24 | 1.086 |
| C8-H25 | 1.092 |

| angle | value (degrees) |
| --- | --- |
| C1-C2-C3 | 109.6 |
| C1-C2-C4 | 108.4 |
| C1-C2-N5 | 109.3 |
| C3-C2-C4 | 110.6 |
| C3-C2-N5 | 109.4 |
| C4-C2-N5 | 109.5 |
| C2-N5-C6 | 122.6 |
| C2-N5-C9 | 122.1 |
| C6-N5-C9 | 111.4 |
| N5-C6-C7 | 103.2 |
| C6-C7-C8 | 103.2 |
| C7-C8-C9 | 104.1 |
| C8-C9-O10 | 125.3 |
| C8-C9-N5 | 108.3 |